A relaxed molecule, computed positions (Å). Atoms in the order of the SMILES, hydrogens last

C1: at (1.748, -3.617, -0.621)
C2: at (0.626, -2.595, -0.791)
C3: at (-0.313, -3.061, -1.907)
C4: at (-0.156, -2.497, 0.522)
C5: at (1.243, -1.260, -1.152)
C6: at (0.607, -0.102, -1.334)
O7: at (-0.751, 0.027, -1.229)
C8: at (-1.201, 1.368, -1.245)
C9: at (-0.866, 2.124, 0.018)
C10: at (-0.598, 1.449, 1.206)
C11: at (-0.317, 2.156, 2.366)
C12: at (-0.306, 3.551, 2.343)
C13: at (-0.009, 4.283, 3.541)
N14: at (0.231, 4.873, 4.508)
C15: at (-0.573, 4.235, 1.156)
C16: at (-0.847, 3.518, 0.002)
H17: at (2.324, -3.719, -1.542)
H18: at (1.338, -4.595, -0.368)
H19: at (2.431, -3.318, 0.176)
H20: at (0.230, -3.169, -2.847)
H21: at (-0.750, -4.028, -1.651)
H22: at (-1.119, -2.345, -2.058)
H23: at (-0.540, -3.479, 0.801)
H24: at (-1.000, -1.816, 0.423)
H25: at (0.487, -2.142, 1.329)
H26: at (2.315, -1.222, -1.299)
H27: at (1.141, 0.805, -1.595)
H28: at (-2.281, 1.311, -1.371)
H29: at (-0.788, 1.894, -2.112)
H30: at (-0.598, 0.368, 1.216)
H31: at (-0.106, 1.635, 3.289)
H32: at (-0.555, 5.315, 1.145)
H33: at (-1.043, 4.049, -0.921)

Bonds of each atom but hydrogen, with their lengths:
C1: C2 1.527, H17 1.091, H18 1.090, H19 1.091
C2: C1 1.527, C3 1.531, C4 1.531, C5 1.514
C3: C2 1.531, H20 1.091, H21 1.092, H22 1.089
C4: C2 1.531, H23 1.091, H24 1.089, H25 1.091
C5: C2 1.514, C6 1.334, H26 1.083
C6: C5 1.334, O7 1.368, H27 1.084
O7: C6 1.368, C8 1.415
C8: O7 1.415, C9 1.510, H28 1.089, H29 1.095
C9: C8 1.510, C10 1.392, C16 1.394
C10: C9 1.392, C11 1.387, H30 1.081
C11: C10 1.387, C12 1.395, H31 1.081
C12: C11 1.395, C13 1.435, C15 1.396
C13: C12 1.435, N14 1.158
N14: C13 1.158
C15: C12 1.396, C16 1.386, H32 1.080
C16: C9 1.394, C15 1.386, H33 1.083

Double bond: C5=C6
Triple bond: C13#N14
Aromatic bonds: C9:C10, C9:C16, C10:C11, C11:C12, C12:C15, C15:C16

SMILES: CC(C)(C)/C=C\OCc1ccc(C#N)cc1